Bond lengths and angles of CC(=O)[C@H]1O[C@@H]1C(=O)Nc1ccccc1, calculated (gas phase, atoms numbered as in the SMILES, hydrogens last)

{"bond": "C1-C2", "length_angstrom": 1.501}
{"bond": "C2=O3", "length_angstrom": 1.210}
{"bond": "C2-C4", "length_angstrom": 1.501}
{"bond": "C4-O5", "length_angstrom": 1.433}
{"bond": "O5-C6", "length_angstrom": 1.423}
{"bond": "C6-C7", "length_angstrom": 1.506}
{"bond": "C7=O8", "length_angstrom": 1.215}
{"bond": "C7-N9", "length_angstrom": 1.356}
{"bond": "N9-C10", "length_angstrom": 1.407}
{"bond": "C10:C11", "length_angstrom": 1.396}
{"bond": "C11:C12", "length_angstrom": 1.386}
{"bond": "C12:C13", "length_angstrom": 1.391}
{"bond": "C13:C14", "length_angstrom": 1.389}
{"bond": "C14:C15", "length_angstrom": 1.392}
{"bond": "C6-C4", "length_angstrom": 1.473}
{"bond": "C15:C10", "length_angstrom": 1.394}
{"bond": "C1-H16", "length_angstrom": 1.090}
{"bond": "C1-H17", "length_angstrom": 1.084}
{"bond": "C1-H18", "length_angstrom": 1.089}
{"bond": "C4-H19", "length_angstrom": 1.083}
{"bond": "C6-H20", "length_angstrom": 1.083}
{"bond": "N9-H21", "length_angstrom": 1.009}
{"bond": "C11-H22", "length_angstrom": 1.083}
{"bond": "C12-H23", "length_angstrom": 1.081}
{"bond": "C13-H24", "length_angstrom": 1.080}
{"bond": "C14-H25", "length_angstrom": 1.081}
{"bond": "C15-H26", "length_angstrom": 1.077}

{"angle": "C1-C2-O3", "value_degrees": 123.6}
{"angle": "C1-C2-C4", "value_degrees": 117.8}
{"angle": "O3-C2-C4", "value_degrees": 118.6}
{"angle": "C2-C4-O5", "value_degrees": 117.1}
{"angle": "C2-C4-C6", "value_degrees": 120.4}
{"angle": "O5-C4-C6", "value_degrees": 58.6}
{"angle": "C4-O5-C6", "value_degrees": 62.1}
{"angle": "O5-C6-C7", "value_degrees": 117.8}
{"angle": "O5-C6-C4", "value_degrees": 59.3}
{"angle": "C7-C6-C4", "value_degrees": 119.6}
{"angle": "C6-C7-O8", "value_degrees": 119.8}
{"angle": "C6-C7-N9", "value_degrees": 113.1}
{"angle": "O8-C7-N9", "value_degrees": 127.1}
{"angle": "C7-N9-C10", "value_degrees": 128.5}